Tautomers, calculated (isolated molecules, 298.15 K, ±1.2 to 4 kJ/mol):

tautomer A: tautomer B; ΔH (A to B) (kJ/mol); ΔG (A to B) (kJ/mol)
- N=c1cn[nH][nH]1: Nc1cn[nH]n1; -108.1; -109.4
- Nc1cnn[nH]1: Nc1cn[nH]n1; -25.5; -24.3
- Nc1c[nH]nn1: Nc1cn[nH]n1; -17.2; -17.1
- Nc1c[nH]c(C(F)F)n1: Nc1cnc(C(F)F)[nH]1; 8.0; 7.1
- N=c1cnc(CO)n[nH]1: Nc1cnc(CO)nn1; -38.4; -38.0
- Nc1c[nH]cc(S(N)(=O)=O)c1=NO: Nc1cncc(S(N)(=O)=O)c1NO; -25.2; -21.4
- Nc1c[nH]cnc1=S: Nc1cncnc1S; -27.8; -29.3
- Nc1cnc[nH]c1=S: Nc1cncnc1S; 15.4; 13.0
- N=c1cnn(CN=O)[nH]1: Nc1cnn(C=NO)n1; -170.4; -170.2
- N=c1cnn(C=NO)[nH]1: Nc1cnn(C=NO)n1; -102.6; -101.4
- Nc1cnn(CN=O)n1: Nc1cnn(C=NO)n1; -60.7; -58.0
- N=c1cn[nH]c(OC(F)(F)F)c1: Nc1cnnc(OC(F)(F)F)c1; -54.0; -52.4
- Nc1c[nH]ncc1=NC(O)=NC1Cc2onnc2C1B(O)O: Nc1cnncc1NC(=O)NC1Cc2onnc2C1B(O)O; -76.5; -76.5
- Nc1c[nH]ncc1=NC(=O)NC1Cc2onnc2C1B(O)O: Nc1cnncc1NC(=O)NC1Cc2onnc2C1B(O)O; -17.6; -19.0
- Nc1cnncc1NC(O)=NC1Cc2onnc2C1B(O)O: Nc1cnncc1NC(=O)NC1Cc2onnc2C1B(O)O; -67.5; -67.4
- N=c1cn[nH]cc1N=C(O)NC1Cc2onnc2C1B(O)O: Nc1cnncc1NC(=O)NC1Cc2onnc2C1B(O)O; -75.5; -75.7
- N=c1cn[nH]cn1: Nc1cnncn1; -34.5; -33.8
- N=c1cnnc[nH]1: Nc1cnncn1; -47.8; -48.2
- N=c1cn[nH]n1CCO: Nc1cnnn1CCO; -84.5; -86.5
- N=c1cn[nH]nc1: Nc1cnnnc1; -20.4; -20.0